Calculated positions (Å), a relaxed molecule. Atoms in the order of the SMILES, hydrogens last

O=[N+]([O-])c1ccc(-c2cc(C3CC3)no2)cc1

{"atoms": ["O", "N", "O", "C", "C", "C", "C", "C", "C", "C", "C", "C", "C", "N", "O", "C", "C", "H", "H", "H", "H", "H", "H", "H", "H", "H", "H"],
 "positions": [[-5.147, -2.879, 0.528], [-4.799, -2.351, -0.517], [-5.451, -2.35, -1.551], [-3.501, -1.664, -0.532], [-2.739, -1.653, 0.627], [-1.516, -1.003, 0.606], [-1.065, -0.374, -0.558], [0.224, 0.309, -0.568], [1.188, 0.492, 0.372], [2.185, 1.251, -0.304], [3.465, 1.751, 0.212], [3.549, 2.198, 1.65], [4.219, 0.929, 1.226], [1.84, 1.495, -1.544], [0.591, 0.898, -1.719], [-1.856, -0.404, -1.71], [-3.082, -1.052, -1.702], [-3.106, -2.144, 1.513], [-0.909, -0.984, 1.5], [1.195, 0.147, 1.39], [4.045, 2.3, -0.514], [2.65, 2.123, 2.242], [4.167, 3.055, 1.865], [3.773, -0.006, 1.53], [5.295, 0.92, 1.15], [-1.507, 0.081, -2.609], [-3.709, -1.088, -2.578]]}

Bonds of each atom but hydrogen, with their lengths:
O1: N2 1.221
N2: O1 1.221, O3 1.222, C4 1.469
O3: N2 1.222
C4: N2 1.469, C5 1.387, C17 1.385
C5: C4 1.387, C6 1.385, H18 1.077
C6: C5 1.385, C7 1.398, H19 1.081
C7: C6 1.398, C8 1.459, C16 1.398
C8: C7 1.459, C9 1.359, O15 1.344
C9: C8 1.359, C10 1.424, H20 1.075
C10: C9 1.424, C11 1.468, N14 1.310
C11: C10 1.468, C12 1.508, C13 1.507, H21 1.079
C12: C11 1.508, C13 1.496, H22 1.079, H23 1.078
C13: C11 1.507, C12 1.496, H24 1.080, H25 1.079
N14: C10 1.310, O15 1.395
O15: C8 1.344, N14 1.395
C16: C7 1.398, C17 1.387, H26 1.079
C17: C4 1.385, C16 1.387, H27 1.078